Enthalpies of homolysis of CC(=O)C=CC1CC1 (computed, isolated molecules, 298.15 K, machine-learned potential, ±0.5 kcal/mol):

{"bond": "C-C", "radicals_formed": "methyl radical ([CH3]) + O=[C]C=CC1CC1", "enthalpy_of_homolysis_kcal_per_mol": 83.7}
{"bond": "C-C", "radicals_formed": "acetyl radical (C[C]=O) + [CH]=CC1CC1", "enthalpy_of_homolysis_kcal_per_mol": 96.1}
{"bond": "C-C", "radicals_formed": "[CH]=CC(C)=O + [CH]1CC1", "enthalpy_of_homolysis_kcal_per_mol": 110.6}
{"bond": "C-H", "radicals_formed": "[CH2]C(=O)C=CC1CC1 + hydrogen atom ([H])", "enthalpy_of_homolysis_kcal_per_mol": 96.1}
{"bond": "C-H", "radicals_formed": "CC(=O)[C]=CC1CC1 + hydrogen atom ([H])", "enthalpy_of_homolysis_kcal_per_mol": 110.2}
{"bond": "C-H", "radicals_formed": "CC(=O)C=[C]C1CC1 + hydrogen atom ([H])", "enthalpy_of_homolysis_kcal_per_mol": 106.1}
{"bond": "C-H", "radicals_formed": "CC(=O)C=C[C]1CC1 + hydrogen atom ([H])", "enthalpy_of_homolysis_kcal_per_mol": 92.3}
{"bond": "C-H", "radicals_formed": "CC(=O)C=CC1[CH]C1 + hydrogen atom ([H])", "enthalpy_of_homolysis_kcal_per_mol": 108.4}